Interaction energies, computed (isolated molecules, molecules kept rigid in the shapes that they have in contact, zero with the same shapes far apart, ±0.004 eV)

C=CC(C)C and phenol (Oc1ccccc1), C···H:

distance (Å): interaction energy (eV)
1.92: -0.112
2.12: -0.196
2.32: -0.215
2.52: -0.204
2.72: -0.181
3.02: -0.142
3.32: -0.108
3.82: -0.066
4.32: -0.040
5.32: -0.016
6.32: -0.008
8.32: -0.002

dimethyl sulfone (CS(C)(=O)=O) and butane (CCCC), S···C:

3.90: -0.062
4.10: -0.125
4.30: -0.140
4.50: -0.131
4.70: -0.114
5.00: -0.085
5.30: -0.061
5.80: -0.034
6.30: -0.020
7.30: -0.007
8.30: -0.003
10.30: -0.001

methylamine (CN) and methylamine (CN), N···H:

1.84: -0.062
2.04: -0.161
2.24: -0.183
2.44: -0.171
2.64: -0.148
2.94: -0.111
3.24: -0.081
3.74: -0.047
4.24: -0.029
5.24: -0.012
6.24: -0.006
8.24: -0.002

C/N=N/CSC and benzene (c1ccccc1), S···C:

3.55: -0.121
3.75: -0.182
3.95: -0.196
4.15: -0.188
4.35: -0.170
4.65: -0.139
4.95: -0.111
5.45: -0.075
5.95: -0.050
6.95: -0.022
7.95: -0.011
9.95: -0.003

COCCCl and benzene (c1ccccc1), Cl···C:

3.33: -0.085
3.53: -0.163
3.73: -0.181
3.93: -0.172
4.13: -0.152
4.43: -0.118
4.73: -0.089
5.23: -0.055
5.73: -0.035
6.73: -0.015
7.73: -0.008
9.73: -0.003

CC#CC#N and aniline (Nc1ccccc1), C···C:

3.06: -0.119
3.26: -0.209
3.46: -0.230
3.66: -0.218
3.86: -0.193
4.16: -0.152
4.46: -0.116
4.96: -0.073
5.46: -0.048
6.46: -0.024
7.46: -0.013
9.46: -0.005